Torsional energies (computed, gas phase, the rest relaxed at each angle, atoms numbered as in the SMILES, hydrogens last, ±0.004 eV):

CO/C=C/c1ccccc1

C1-O2-C3-C4 angle (degrees): relative energy (eV)
-150: 0.091
-120: 0.150
-90: 0.233
-60: 0.223
-30: 0.078
0: 0.000
30: 0.078
60: 0.223
90: 0.233
120: 0.150
150: 0.091
180: 0.088

CCC(Cl)Cl

C1-C2-C3-Cl4 angle (degrees): relative energy (eV)
-150: 0.066
-120: 0.181
-90: 0.081
-60: 0.000
-30: 0.126
0: 0.251
30: 0.126
60: 0.000
90: 0.081
120: 0.181
150: 0.066
180: 0.003